## Bonds broken and formed (calculated, isolated molecules, 298.15 K, bond dissociation enthalpies in kcal/mol, ±0.6 kcal/mol)

C=C(C)C(N)C(=O)NCCC#N + C -> CC(=O)NCCC#N + C=C(C)CN: ΔH 6.6 kcal/mol
  broken: C-C in C=C(C)C(N)C(=O)NCCC#N 71.6, C-H in C 104.7
  formed: C-C in CC(=O)NCCC#N 89.9, C-H in C=C(C)CN 79.8

C=C(C)C(N)C(=O)NCCO + OO -> C=C(C)C(N)C(=O)NCO + OCO: ΔH -58.1 kcal/mol
  broken: C-C in C=C(C)C(N)C(=O)NCCO 82.1, O-O in OO 50.1
  formed: C-O in C=C(C)C(N)C(=O)NCO 91.6, C-O in OCO 98.7